Computed enthalpies of isomers (isolated molecules, 298.15 K)

C17H16ClN3O (±1.3 kJ/mol):

{"isomer": "C=C[C@H]1CC[C@H](N)c2c(C#Cn3c(Cl)cnc3O)cccc21", "delta_h_relative_to_the_lowest_isomer_listed_kj_per_mol": 10}
{"isomer": "C=C[C@H]1CC[C@@H](N)c2c(C#Cn3c(Cl)cnc3O)cccc21", "delta_h_relative_to_the_lowest_isomer_listed_kj_per_mol": 0}

C12H15NO4 (±3 kJ/mol):

{"isomer": "CC(C)(C)COC(=O)c1cccc([N+](=O)[O-])c1", "delta_h_relative_to_the_lowest_isomer_listed_kj_per_mol": 135}
{"isomer": "COC(=O)COC(=N)Cc1ccc(OC)cc1", "delta_h_relative_to_the_lowest_isomer_listed_kj_per_mol": 0}